# Computed conformers (isolated molecules, atoms numbered as in the SMILES, hydrogens last, from a machine-learned potential, ±0.004 eV)

## CC(C)[C@H]1C[C@@H]1CC#N

conformer: shape | relative energy (eV)
1: C1-C2-C4-C5 -154°; C5-C6-C7-C8 -153° | 0.000
2: C1-C2-C4-C5 83°; C5-C6-C7-C8 84° | 0.016
3: C1-C2-C4-C5 -30°; C5-C6-C7-C8 -152° | 0.063
4: C1-C2-C4-C5 -151°; C5-C6-C7-C8 -34° | 0.069
5: C1-C2-C4-C5 79°; C5-C6-C7-C8 -37° | 0.073

## CC(C)[C@H]1C[C@H]1CC(=O)O

1: C1-C2-C4-C5 -157°; C5-C6-C7-C8 164°; C6-C7-C8-O9 7°; C7-C8-O10-H24 -179° | 0.000
2: C1-C2-C4-C5 83°; C5-C6-C7-C8 -87°; C6-C7-C8-O9 -10°; C7-C8-O10-H24 178° | 0.015
3: C1-C2-C4-C5 76°; C5-C6-C7-C8 154°; C6-C7-C8-O9 -129°; C7-C8-O10-H24 180° | 0.021
4: C1-C2-C4-C5 -153°; C5-C6-C7-C8 -74°; C6-C7-C8-O9 109°; C7-C8-O10-H24 178° | 0.021

## CC(C)[C@H]1C[C@@H]1CC(=O)O

1: C1-C2-C4-C5 -155°; C5-C6-C7-C8 -158°; C6-C7-C8-O9 -8°; C7-C8-O10-H24 179° | 0.000
2: C1-C2-C4-C5 83°; C5-C6-C7-C8 86°; C6-C7-C8-O9 9°; C7-C8-O10-H24 -178° | 0.031
3: C1-C2-C4-C5 -155°; C5-C6-C7-C8 77°; C6-C7-C8-O9 -111°; C7-C8-O10-H24 -178° | 0.039
4: C1-C2-C4-C5 -34°; C5-C6-C7-C8 -156°; C6-C7-C8-O9 -12°; C7-C8-O10-H24 178° | 0.065

## CC(C)[C@H]1C[C@H]1CCO

1: C1-C2-C4-C5 -153°; C5-C6-C7-C8 -81°; C6-C7-C8-O9 179°; C7-C8-O9-H25 63° | 0.000
2: C1-C2-C4-C5 -153°; C5-C6-C7-C8 -82°; C6-C7-C8-O9 -178°; C7-C8-O9-H25 -64° | 0.004
3: C1-C2-C4-C5 -159°; C5-C6-C7-C8 171°; C6-C7-C8-O9 65°; C7-C8-O9-H25 -176° | 0.026
4: C1-C2-C4-C5 -169°; C5-C6-C7-C8 155°; C6-C7-C8-O9 58°; C7-C8-O9-H25 -67° | 0.030
5: C1-C2-C4-C5 -170°; C5-C6-C7-C8 157°; C6-C7-C8-O9 178°; C7-C8-O9-H25 -61° | 0.033

## CC(C)[C@H]1C[C@H]1Cl

conformer: shape; relative energy (eV)
1: C1-C2-C4-C5 82°; 0.000
2: C1-C2-C4-C5 0°; 0.127

## CC(C)[C@H]1C[C@H]1N

conformer: shape | relative energy (eV)
1: C1-C2-C4-C5 -155°; C5-C6-N7-H19 160° | 0.000
2: C1-C2-C4-C5 80°; C5-C6-N7-H19 139° | 0.081
3: C1-C2-C4-C5 -152°; C5-C6-N7-H19 -74° | 0.091
4: C1-C2-C4-C5 -142°; C5-C6-N7-H19 -81° | 0.131